# Conformers (calculated, isolated molecules, atoms numbered as in the SMILES, hydrogens last, from a machine-learned potential, ±0.1 kcal/mol)

## CC(C)c1cccc(NC(=O)CC2CC2)c1

conformer	shape	energy above the lowest (kcal/mol)
1	C1-C2-C4-C5 -65°; C7-C8-N9-C10 -1°; C8-N9-C10-O11 1°; N9-C10-C12-C13 -25°; C10-C12-C13-C14 155°	0.00
2	C1-C2-C4-C5 -117°; C7-C8-N9-C10 -1°; C8-N9-C10-O11 0°; N9-C10-C12-C13 -24°; C10-C12-C13-C14 86°	0.00
3	C1-C2-C4-C5 -118°; C7-C8-N9-C10 175°; C8-N9-C10-O11 2°; N9-C10-C12-C13 101°; C10-C12-C13-C14 -158°	0.94
4	C1-C2-C4-C5 -62°; C7-C8-N9-C10 177°; C8-N9-C10-O11 2°; N9-C10-C12-C13 -135°; C10-C12-C13-C14 157°	1.19
5	C1-C2-C4-C5 -58°; C7-C8-N9-C10 -2°; C8-N9-C10-O11 2°; N9-C10-C12-C13 106°; C10-C12-C13-C14 -86°	1.30

## O=[N+]([O-])C1(CO)CCNCC1

conformer	shape	energy above the lowest (kcal/mol)
1	O1-N2-C4-C5 -109°; N2-C4-C5-O6 -72°; C4-C5-O6-H14 52°; N2 on C4 axial; C5 on C4 equatorial; hydrogen bond O6-H···O3 2.10 Å	0.00
2	O1-N2-C4-C5 -69°; N2-C4-C5-O6 72°; C4-C5-O6-H14 -53°; N2 on C4 axial; C5 on C4 equatorial; hydrogen bond O6-H···O1 2.11 Å	0.96
3	O1-N2-C4-C5 -62°; N2-C4-C5-O6 -63°; C4-C5-O6-H14 159°; N2 on C4 axial; C5 on C4 equatorial	1.38
4	O1-N2-C4-C5 -110°; N2-C4-C5-O6 58°; C4-C5-O6-H14 68°; N2 on C4 axial; C5 on C4 equatorial	1.49
5	O1-N2-C4-C5 85°; N2-C4-C5-O6 179°; C4-C5-O6-H14 81°; N2 on C4 axial; C5 on C4 equatorial	1.91

## NN[C@]12Cc3cccnc3[C@]1(CCO)CCCO2

conformer	shape	energy above the lowest (kcal/mol)
1	H19-N1-N2-C3 94°; N1-N2-C3-C4 -76°; C10-C11-C12-C13 -85°; C11-C12-C13-O14 65°; C12-C13-O14-H31 -51°; N2 on C3 axial; C4 on C3 equatorial; C10 on C11 equatorial; C12 on C11 axial; hydrogen bond O14-H···N9 2.04 Å	0.00
2	H19-N1-N2-C3 -144°; N1-N2-C3-C4 -53°; C10-C11-C12-C13 -44°; C11-C12-C13-O14 -52°; C12-C13-O14-H31 77°; N2 on C3 axial; C4 on C3 equatorial; C10 on C11 equatorial; C12 on C11 axial; hydrogen bond O14-H···N9 2.09 Å	2.84
3	H19-N1-N2-C3 -84°; N1-N2-C3-C4 -64°; C10-C11-C12-C13 -79°; C11-C12-C13-O14 169°; C12-C13-O14-H31 -180°; N2 on C3 axial; C4 on C3 equatorial; C10 on C11 equatorial; C12 on C11 axial	3.15
4	H19-N1-N2-C3 -84°; N1-N2-C3-C4 -64°; C10-C11-C12-C13 -79°; C11-C12-C13-O14 167°; C12-C13-O14-H31 63°; N2 on C3 axial; C4 on C3 equatorial; C10 on C11 equatorial; C12 on C11 axial	3.45

## C[C@H](CCO)OC(=O)Cc1ccc(Cl)cc1

conformer	shape	energy above the lowest (kcal/mol)
1	C1-C2-C3-C4 179°; C2-C3-C4-O5 -60°; C3-C4-O5-H25 79°; C1-C2-O6-C7 -143°; C2-O6-C7-O8 -1°; hydrogen bond O5-H···O8 1.99 Å	0.00
2	C1-C2-C3-C4 177°; C2-C3-C4-O5 -178°; C3-C4-O5-H25 -172°; C1-C2-O6-C7 -96°; C2-O6-C7-O8 7°	2.11
3	C1-C2-C3-C4 176°; C2-C3-C4-O5 -63°; C3-C4-O5-H25 177°; C1-C2-O6-C7 -78°; C2-O6-C7-O8 -4°	2.13
4	C1-C2-C3-C4 -55°; C2-C3-C4-O5 -68°; C3-C4-O5-H25 56°; C1-C2-O6-C7 -155°; C2-O6-C7-O8 0°	2.43
5	C1-C2-C3-C4 60°; C2-C3-C4-O5 57°; C3-C4-O5-H25 178°; C1-C2-O6-C7 -79°; C2-O6-C7-O8 -4°	2.93

## O=C(CF)CCO

conformer	shape	energy above the lowest (kcal/mol)
1	O1-C2-C3-F4 -175°; O1-C2-C5-C6 1°; C2-C5-C6-O7 -63°; C5-C6-O7-H14 69°; hydrogen bond O7-H···O1 2.20 Å	0.00
2	O1-C2-C3-F4 0°; O1-C2-C5-C6 4°; C2-C5-C6-O7 -64°; C5-C6-O7-H14 68°; hydrogen bond O7-H···O1 2.19 Å	1.88
3	O1-C2-C3-F4 -180°; O1-C2-C5-C6 0°; C2-C5-C6-O7 -180°; C5-C6-O7-H14 180°	2.38
4	O1-C2-C3-F4 -159°; O1-C2-C5-C6 -117°; C2-C5-C6-O7 48°; C5-C6-O7-H14 59°	2.52
5	O1-C2-C3-F4 -177°; O1-C2-C5-C6 2°; C2-C5-C6-O7 -176°; C5-C6-O7-H14 -68°	2.99

## CC(C)(CCCO)NCn1cccn1

conformer	shape	energy above the lowest (kcal/mol)
1	C1-C2-C4-C5 166°; C2-C4-C5-C6 70°; C4-C5-C6-O7 -75°; C5-C6-O7-H27 57°; C1-C2-N8-C9 68°; hydrogen bond O7-H···N8 1.89 Å	0.00
2	C1-C2-C4-C5 180°; C2-C4-C5-C6 173°; C4-C5-C6-O7 -179°; C5-C6-O7-H27 60°; C1-C2-N8-C9 49°	0.39
3	C1-C2-C4-C5 63°; C2-C4-C5-C6 149°; C4-C5-C6-O7 -67°; C5-C6-O7-H27 173°; C1-C2-N8-C9 177°	2.16
4	C1-C2-C4-C5 -163°; C2-C4-C5-C6 -154°; C4-C5-C6-O7 171°; C5-C6-O7-H27 -64°; C1-C2-N8-C9 180°	2.92
5	C1-C2-C4-C5 54°; C2-C4-C5-C6 67°; C4-C5-C6-O7 51°; C5-C6-O7-H27 172°; C1-C2-N8-C9 66°	3.66